# Bonds broken and formed, calculated (isolated molecules, 298.15 K, bond dissociation enthalpies in kJ/mol, machine-learned potential, ±2 kJ/mol)

CC1COC(C(C)C)C1 + hydrogen peroxide (OO) -> CC1COC(O)C1 + 2-propanol (CC(C)O); broken C-C in CC1COC(C(C)C)C1 352.4, O-O in hydrogen peroxide (OO) 209.5; formed C-O in CC1COC(O)C1 412.8, C-O in 2-propanol (CC(C)O) 398.9; ΔH 561.9 - 811.7 = -249.8 kJ/mol